## Geometry (computed, isolated molecules, Å, at the energy minimum)

17
C5H8O3S
O -1.158 -1.183 3.092
S -0.473 -0.345 2.082
H 2.628 0.650 -1.699
H -0.457 1.604 3.402
O 0.417 -0.364 -0.813
H -2.510 -0.591 0.762
H -0.547 2.006 1.662
C -1.447 -0.466 0.603
C 2.360 -0.313 -2.128
H 2.712 -0.383 -3.150
C -0.933 -0.510 -0.622
H -1.516 -0.647 -1.520
C -0.923 1.358 2.451
C 0.875 -0.477 -2.102
H 2.819 -1.086 -1.515
O 0.158 -0.677 -3.038
H -2.005 1.423 2.534

Structure: CC(=O)O/C=C\[S@@](C)=O

22
C9H10ClOP
C 0.207 -1.617 1.115
H -2.441 -0.394 -0.621
H -0.766 1.145 1.861
C 1.485 -2.123 0.917
P -1.902 1.238 1.026
Cl 3.643 -2.680 -0.608
C 0.082 -0.973 -1.193
H -0.458 -0.521 -2.013
C 1.362 -1.474 -1.407
H 1.817 -1.428 -2.385
H -2.448 -1.104 0.988
C -1.877 -0.470 0.309
C -0.102 3.242 0.012
C 2.053 -2.045 -0.348
O -1.319 1.866 -1.513
H 0.856 2.787 0.268
C -1.055 2.139 -0.362
H 0.032 3.919 -0.828
H 2.036 -2.577 1.727
H -0.238 -1.679 2.100
H -0.456 3.783 0.889
C -0.510 -1.035 0.068

Structure: CC(=O)[P@@H]Cc1ccc(Cl)cc1